Conformers of O[C@H]1CCC[C@@H]2COCC[C@H]21, calculated (gas phase, atoms numbered as in the SMILES, hydrogens last, machine-learned potential, ±0.4 kJ/mol)

conformer	shape	energy above the lowest (kJ/mol)
1	H12-O1-C2-C3 59°	0.00
2	H12-O1-C2-C3 49°	3.80
3	H12-O1-C2-C3 62°	23.06
4	H12-O1-C2-C3 59°	30.10
5	H12-O1-C2-C3 -63°	31.23